## Effects of one substituent, calculated (isolated molecules, 298.15 K, from a machine-learned potential, ±0.5 kcal/mol)

### Bond dissociation enthalpy

substituent	molecule	product	bond dissociation enthalpy (kcal/mol)
fluoro	OCc1cnc(F)cn1	OCc1[c]nc(F)cn1 + [H]	108.5
vinyl	C=Cc1cnc(CO)cn1	C=Cc1cnc(CO)[c]n1 + [H]	106.5
hydroxymethyl	OCc1cnc(CO)cn1	OCc1[c]nc(CO)cn1 + [H]	107.7
tert-butyl	CC(C)(C)c1cnc(CO)cn1	CC(C)(C)c1cnc(CO)[c]n1 + [H]	106.2
dimethylamino	CN(C)c1cnc(CO)cn1	CN(C)c1cnc(CO)[c]n1 + [H]	106.4
isopropyl	CC(C)c1cnc(CO)cn1	CC(C)c1cnc(CO)[c]n1 + [H]	106.5
acetoxy	CC(=O)Oc1cnc(CO)cn1	CC(=O)Oc1cnc(CO)[c]n1 + [H]	107.9
ethynyl	C#Cc1cnc(CO)cn1	C#Cc1cnc(CO)[c]n1 + [H]	107.0

### Deprotonation enthalpy

substituent	molecule	product	deprotonation enthalpy (kcal/mol)
carbamoyl	COC(=O)CNS(=O)(=O)CC(N)=O	COC(=O)[CH-]NS(=O)(=O)CC(N)=O	345.0
benzyl	COC(=O)CNS(=O)(=O)CCc1ccccc1	COC(=O)[CH-]NS(=O)(=O)CCc1ccccc1	346.0
mercapto	COC(=O)CNS(=O)(=O)CS	COC(=O)[CH-]NS(=O)(=O)CS	344.6
methoxycarbonyl	COC(=O)CNS(=O)(=O)CC(=O)OC	COC(=O)[CH-]NS(=O)(=O)CC(=O)OC	353.1
ethynyl	C#CCS(=O)(=O)NCC(=O)OC	C#CCS(=O)(=O)N[CH-]C(=O)OC	350.2
H	COC(=O)CNS(C)(=O)=O	COC(=O)[CH-]NS(C)(=O)=O	350.3
carboxy	COC(=O)CNS(=O)(=O)CC(=O)O	COC(=O)[CH-]NS(=O)(=O)CC(=O)O	339.9
acetamido	COC(=O)CNS(=O)(=O)CNC(C)=O	COC(=O)[CH-]NS(=O)(=O)CNC(C)=O	339.1

### Proton affinity

substituent	molecule	product	proton affinity (kcal/mol)
dimethylamino	CN(C)c1ccnc(Br)n1	CN(C)c1cc[nH+]c(Br)n1	229.8
ethynyl	C#Cc1ccnc(Br)n1	C#Cc1cc[nH+]c(Br)n1	210.6
H	Brc1ncccn1	Brc1nccc[nH+]1	208.7
bromo	Brc1ccnc(Br)n1	Brc1cc[nH+]c(Br)n1	207.2
cyano	N#Cc1ccnc(Br)n1	N#Cc1cc[nH+]c(Br)n1	198.6
nitro	O=[N+]([O-])c1ccnc(Br)n1	O=[N+]([O-])c1cc[nH+]c(Br)n1	196.9
acetyl	CC(=O)c1ccnc(Br)n1	CC(=O)c1cc[nH+]c(Br)n1	207.0
methylsulfonyl	CS(=O)(=O)c1ccnc(Br)n1	CS(=O)(=O)c1cc[nH+]c(Br)n1	202.5